# Bond lengths and angles (computed, gas phase, atoms numbered as in the SMILES, hydrogens last)

## O=C(CF)[C@@H]1CO1

bond: length (Å)
O1=C2: 1.205
C2-C3: 1.515
C3-F4: 1.366
C2-C5: 1.495
C5-C6: 1.468
C6-O7: 1.423
O7-C5: 1.430

angle: value (degrees)
O1-C2-C3: 123.0
O1-C2-C5: 121.2
C3-C2-C5: 115.8
C2-C3-F4: 110.3
C2-C5-C6: 119.8
C2-C5-O7: 116.0
C6-C5-O7: 58.8
C5-C6-O7: 59.3
C6-O7-C5: 62.0

## C=Cc1cc(OC(=O)c2cnc[nH]2)c(S)nc1C[C@@H](Cl)OCC

bond: length (Å)
C1=C2: 1.336
C2-C3: 1.471
C3:C4: 1.398
C4:C5: 1.374
C5-O6: 1.389
O6-C7: 1.363
C7=O8: 1.204
C7-C9: 1.451
C9:C10: 1.375
C10:N11: 1.366
N11:C12: 1.319
C12:N13: 1.350
C5:C14: 1.393
C14-S15: 1.758
C14:N16: 1.327
N16:C17: 1.340
C17-C18: 1.506
C18-C19: 1.515
C19-Cl20: 1.820
C19-O21: 1.374
O21-C22: 1.431
C22-C23: 1.514
C17:C3: 1.401
N13:C9: 1.373

angle: value (degrees)
C1-C2-C3: 123.9
C2-C3-C4: 120.6
C2-C3-C17: 122.3
C4-C3-C17: 117.1
C3-C4-C5: 119.4
C4-C5-O6: 121.2
C4-C5-C14: 119.8
O6-C5-C14: 119.1
C5-O6-C7: 115.4
O6-C7-O8: 124.1
O6-C7-C9: 111.1
O8-C7-C9: 124.8
C7-C9-C10: 134.5
C7-C9-N13: 120.1

## C#C[C@@H]1CCC[C@@]1(NCc1cccc(C(C)C)c1)OC

bond: length (Å)
C1#C2: 1.207
C2-C3: 1.458
C3-C4: 1.544
C4-C5: 1.546
C5-C6: 1.530
C6-C7: 1.525
C7-N8: 1.438
N8-C9: 1.458
C9-C10: 1.512
C10:C11: 1.393
C11:C12: 1.390
C12:C13: 1.391
C13:C14: 1.394
C14-C15: 1.512
C15-C16: 1.528
C15-C17: 1.528
C14:C18: 1.395
C7-O19: 1.424
O19-C20: 1.413
C7-C3: 1.550
C18:C10: 1.392

angle: value (degrees)
C1-C2-C3: 177.8
C2-C3-C4: 112.4
C2-C3-C7: 115.5
C4-C3-C7: 103.7
C3-C4-C5: 105.9
C4-C5-C6: 105.8
C5-C6-C7: 105.3
C6-C7-N8: 112.0
C6-C7-O19: 105.9
C6-C7-C3: 101.7
N8-C7-O19: 114.6
N8-C7-C3: 108.3
O19-C7-C3: 113.7
C7-N8-C9: 116.4

## N[C@@H]1C[C@@]1(NCc1cc2ncncc2cn1)C(=O)O

bond: length (Å)
N1-C2: 1.435
C2-C3: 1.489
C3-C4: 1.512
C4-N5: 1.433
N5-C6: 1.464
C6-C7: 1.503
C7:C8: 1.371
C8:C9: 1.412
C9:N10: 1.360
N10:C11: 1.311
C11:N12: 1.362
N12:C13: 1.312
C13:C14: 1.410
C14:C15: 1.416
C15:N16: 1.309
C4-C17: 1.499
C17=O18: 1.204
C17-O19: 1.336
C4-C2: 1.526
N16:C7: 1.368
C14:C9: 1.404

angle: value (degrees)
N1-C2-C3: 117.8
N1-C2-C4: 116.0
C3-C2-C4: 60.2
C2-C3-C4: 61.1
C3-C4-N5: 122.0
C3-C4-C17: 116.8
C3-C4-C2: 58.7
N5-C4-C17: 115.5
N5-C4-C2: 117.9
C17-C4-C2: 113.5
C4-N5-C6: 115.2
N5-C6-C7: 110.4
C6-C7-C8: 121.6
C6-C7-N16: 114.8

## N[C@@H]1C[C@]1(NCc1cc2ncncc2cn1)C(=O)O

bond: length (Å)
N1-C2: 1.442
C2-C3: 1.494
C3-C4: 1.521
C4-N5: 1.433
N5-C6: 1.469
C6-C7: 1.507
C7:C8: 1.373
C8:C9: 1.407
C9:N10: 1.362
N10:C11: 1.310
C11:N12: 1.364
N12:C13: 1.311
C13:C14: 1.411
C14:C15: 1.412
C15:N16: 1.312
C4-C17: 1.510
C17=O18: 1.206
C17-O19: 1.332
C4-C2: 1.503
N16:C7: 1.370
C14:C9: 1.405

angle: value (degrees)
N1-C2-C3: 119.2
N1-C2-C4: 117.9
C3-C2-C4: 61.0
C2-C3-C4: 59.8
C3-C4-N5: 117.3
C3-C4-C17: 115.2
C3-C4-C2: 59.2
N5-C4-C17: 116.0
N5-C4-C2: 114.9
C17-C4-C2: 122.2
C4-N5-C6: 114.1
N5-C6-C7: 115.0
C6-C7-C8: 121.4
C6-C7-N16: 115.3

## CN(CC(F)F)C(=O)CCO

bond: length (Å)
C1-N2: 1.451
N2-C3: 1.449
C3-C4: 1.509
C4-F5: 1.356
C4-F6: 1.364
N2-C7: 1.357
C7=O8: 1.229
C7-C9: 1.515
C9-C10: 1.520
C10-O11: 1.411

angle: value (degrees)
C1-N2-C3: 117.4
C1-N2-C7: 125.1
C3-N2-C7: 117.3
N2-C3-C4: 111.3
C3-C4-F5: 109.1
C3-C4-F6: 109.7
F5-C4-F6: 107.2
N2-C7-O8: 120.4
N2-C7-C9: 118.4
O8-C7-C9: 121.2
C7-C9-C10: 110.7
C9-C10-O11: 112.0